Calculated positions (Å), a relaxed molecule. Atoms in the order of the SMILES, hydrogens last

{"atoms": ["C", "C", "C", "C", "C", "N", "C", "C", "C", "C", "C", "C", "C", "H", "H", "H", "H", "H", "H", "H", "H", "H", "H", "H"],
 "positions": [[-1.169, 1.909, -2.122], [-0.884, 0.717, -1.578], [-1.98, -0.134, -1.13], [-1.831, -1.339, -0.556], [-2.959, -2.121, -0.163], [-3.865, -2.768, 0.159], [0.535, 0.238, -1.426], [0.998, 0.121, 0.011], [1.763, -0.97, 0.416], [2.213, -1.076, 1.728], [1.901, -0.085, 2.653], [1.138, 1.008, 2.256], [0.69, 1.11, 0.944], [-0.387, 2.568, -2.472], [-2.192, 2.244, -2.229], [-2.983, 0.248, -1.285], [-0.857, -1.763, -0.355], [1.188, 0.931, -1.959], [0.645, -0.734, -1.912], [2.008, -1.745, -0.3], [2.802, -1.931, 2.028], [2.245, -0.167, 3.673], [0.89, 1.781, 2.969], [0.09, 1.959, 0.645]]}

Bonds of each atom but hydrogen, with their lengths:
C1: C2 1.341, H14 1.081, H15 1.082
C2: C1 1.341, C3 1.458, C7 1.505
C3: C2 1.458, C4 1.343, H16 1.084
C4: C3 1.343, C5 1.428, H17 1.081
C5: C4 1.428, N6 1.159
N6: C5 1.159
C7: C2 1.505, C8 1.514, H18 1.091, H19 1.092
C8: C7 1.514, C9 1.393, C13 1.394
C9: C8 1.393, C10 1.391, H20 1.083
C10: C9 1.391, C11 1.391, H21 1.081
C11: C10 1.391, C12 1.391, H22 1.080
C12: C11 1.391, C13 1.390, H23 1.080
C13: C8 1.394, C12 1.390, H24 1.082

Double bonds: C1=C2, C3=C4
Triple bond: C5#N6
Aromatic bonds: C8:C9, C8:C13, C9:C10, C10:C11, C11:C12, C12:C13

C3=C4 E: C2 and C5 on opposite sides

SMILES: C=C(/C=C/C#N)Cc1ccccc1